Vibrations (calculated, isolated molecules, harmonic)

OC[C@@]1(/N=C/[C@@H]2CCCc3ccccc32)C[C@H]2NCCC[C@@H]2CN1, C20H29N3O

Frequencies (harmonic, cm-1): 10, 28, 36, 56, 66, 90, 112, 127, 156, 169, 199, 231, 243, 247, 274, 298, 306, 322, 331, 349, 378, 395, 416, 431, 437, 460, 464, 471, 506, 513, 522, 533, 556, 571, 580, 607, 626, 681, 722, 753, 768, 768, 793, 819, 839, 863, 866, 873, 881, 886, 904, 906, 947, 961, 964, 973, 975, 984, 1001, 1017, 1024, 1031, 1058, 1061, 1068, 1073, 1095, 1106, 1116, 1130, 1139, 1143, 1150, 1161, 1168, 1174, 1179, 1184, 1194, 1203, 1218, 1226, 1228, 1231, 1251, 1259, 1273, 1280, 1287, 1308, 1310, 1321, 1330, 1341, 1345, 1349, 1352, 1373, 1375, 1379, 1381, 1387, 1389, 1391, 1391, 1403, 1421, 1444, 1481, 1482, 1486, 1489, 1494, 1495, 1498, 1501, 1502, 1507, 1513, 1523, 1530, 1626, 1652, 1714, 2962, 2982, 2999, 3003, 3011, 3012, 3016, 3018, 3023, 3028, 3032, 3045, 3052, 3064, 3073, 3074, 3075, 3080, 3087, 3088, 3089, 3098, 3166, 3169, 3189, 3204, 3485, 3487, 3733
Zero-point energy: 12.820 eV
Entropy at 298.15 K (vibrations below 60 cm^-1 counted as 60): 622.4 J/(mol K)
Rotational constants (GHz): 0.374, 0.136, 0.114

C=CC[C@@H]1CC[C@@H]1CC, C9H16

Frequencies (harmonic, cm-1): 73, 78, 124, 137, 166, 206, 246, 292, 377, 406, 429, 510, 632, 638, 757, 798, 860, 888, 910, 931, 940, 951, 964, 988, 1011, 1022, 1032, 1069, 1110, 1127, 1166, 1201, 1221, 1242, 1252, 1264, 1270, 1291, 1307, 1315, 1330, 1344, 1387, 1407, 1415, 1458, 1485, 1487, 1498, 1506, 1509, 1513, 1693, 3021, 3026, 3028, 3034, 3049, 3056, 3064, 3065, 3072, 3105, 3109, 3114, 3124, 3136, 3145, 3234
Zero-point energy: 6.237 eV
Entropy at 298.15 K (vibrations below 60 cm^-1 counted as 60): 411.1 J/(mol K)
Rotational constants (GHz): 2.417, 1.027, 0.812

COCC(C)=O, C4H8O2

Frequencies (harmonic, cm-1): 28, 96, 151, 191, 231, 353, 475, 480, 534, 806, 882, 993, 1034, 1098, 1166, 1190, 1241, 1261, 1271, 1392, 1401, 1466, 1475, 1475, 1496, 1502, 1518, 1780, 2993, 3002, 3033, 3055, 3059, 3127, 3148, 3172
Zero-point energy: 3.197 eV
Entropy at 298.15 K (vibrations below 60 cm^-1 counted as 60): 355.6 J/(mol K)
Rotational constants (GHz): 8.117, 2.072, 1.703

CO[C@@H](NC(=O)[C@@]1(OC)C[C@@H](C(F)(F)F)CS1)c1nnon1, C10H13F3N4O4S

Frequencies (harmonic, cm-1): 17, 25, 35, 46, 52, 60, 88, 94, 108, 124, 129, 142, 149, 181, 212, 220, 234, 248, 282, 287, 324, 339, 377, 391, 401, 435, 460, 478, 514, 555, 576, 582, 606, 631, 663, 675, 685, 722, 741, 767, 794, 847, 867, 906, 921, 951, 958, 1001, 1031, 1046, 1048, 1080, 1097, 1105, 1124, 1144, 1151, 1166, 1178, 1185, 1187, 1210, 1225, 1232, 1242, 1264, 1269, 1285, 1306, 1324, 1364, 1389, 1398, 1422, 1476, 1479, 1484, 1491, 1500, 1500, 1508, 1516, 1522, 1545, 1606, 1762, 3025, 3025, 3050, 3076, 3082, 3088, 3096, 3098, 3142, 3147, 3154, 3163, 3602
Zero-point energy: 6.913 eV
Entropy at 298.15 K (vibrations below 60 cm^-1 counted as 60): 648.8 J/(mol K)
Rotational constants (GHz): 0.621, 0.117, 0.108

CO[C@@H](NC(=O)[C@@]1(OC)C[C@H](C(F)(F)F)CS1)c1nnon1, C10H13F3N4O4S

Frequencies (harmonic, cm-1): 16, 30, 34, 44, 55, 67, 88, 94, 114, 122, 137, 142, 167, 194, 207, 219, 225, 262, 279, 311, 330, 335, 343, 391, 418, 439, 457, 469, 520, 546, 572, 579, 609, 620, 664, 676, 683, 708, 743, 772, 782, 844, 866, 902, 940, 950, 964, 993, 1013, 1048, 1056, 1093, 1101, 1119, 1128, 1143, 1152, 1168, 1185, 1185, 1192, 1215, 1221, 1229, 1257, 1267, 1275, 1297, 1314, 1322, 1369, 1393, 1399, 1427, 1470, 1479, 1480, 1485, 1499, 1502, 1511, 1517, 1518, 1549, 1609, 1754, 3024, 3034, 3054, 3072, 3078, 3096, 3107, 3109, 3140, 3144, 3156, 3161, 3611
Zero-point energy: 6.921 eV
Entropy at 298.15 K (vibrations below 60 cm^-1 counted as 60): 646.1 J/(mol K)
Rotational constants (GHz): 0.541, 0.119, 0.115